**Calculated bond strengths of CC(CO)P(=O)(O)O (gas phase, 298.15 K, ±0.02 eV)**

bond: radicals formed | bond dissociation enthalpy (eV)
O-P: CC(CO)[P](=O)O + hydroxyl radical, [OH] | 5.255
O-H: CC(CO)P([O])(=O)O + hydrogen atom, [H] | 4.996
O-H: CC(C[O])P(=O)(O)O + hydrogen atom, [H] | 4.616
C-H: [CH2]C(CO)P(=O)(O)O + hydrogen atom, [H] | 4.397
C-H: C[C](CO)P(=O)(O)O + hydrogen atom, [H] | 4.246
C-O: [CH2]C(C)P(=O)(O)O + hydroxyl radical, [OH] | 4.169
C-H: CC([CH]O)P(=O)(O)O + hydrogen atom, [H] | 4.047
C-P: C[CH]CO + O=[P](O)O | 4.019
C-C: methyl radical, [CH3] + O=P(O)(O)[CH]CO | 3.888
C-C: C[CH]P(=O)(O)O + [CH2]O | 3.767